Computed isomers (isolated molecules, 298.15 K)

C6H10N6O2 (±0.03 eV)

{"isomer": "NC/C=C/n1ncc(/C(=N/O)NO)n1", "enthalpy_above_the_lowest_of_these_ev": 3.466}
{"isomer": "CN(C)c1cnnc(N(N)C(=O)O)n1", "enthalpy_above_the_lowest_of_these_ev": 0.000}

C10H21NO (±0.01 eV)

{"isomer": "CC(C)(C)[C@@H]1CC[C@H](NO)CC1", "enthalpy_above_the_lowest_of_these_ev": 0.034}
{"isomer": "CC(C)(C)[C@@H]1CC[C@@H](NO)CC1", "enthalpy_above_the_lowest_of_these_ev": 0.000}

C11H20OSSi (±0.01 eV)

{"isomer": "C=C[C@H](CC(C)=O)S/C=C\\[Si](C)(C)C", "enthalpy_above_the_lowest_of_these_ev": 0.018}
{"isomer": "C=C[C@H](CC(C)=O)S/C=C/[Si](C)(C)C", "enthalpy_above_the_lowest_of_these_ev": 0.000}

C9H18O2Si (±0.01 eV)

{"isomer": "C=CO[C@H](/C=C\\CO)[Si](C)(C)C", "enthalpy_above_the_lowest_of_these_ev": 0.029}
{"isomer": "C=CO[C@H](/C=C/CO)[Si](C)(C)C", "enthalpy_above_the_lowest_of_these_ev": 0.000}

C6H5ClO2S (±0.02 eV)

{"isomer": "CC(=O)Oc1ccc(Cl)s1", "enthalpy_above_the_lowest_of_these_ev": 0.261}
{"isomer": "CC(=O)Oc1cscc1Cl", "enthalpy_above_the_lowest_of_these_ev": 0.030}
{"isomer": "COC(=O)c1ccc(Cl)s1", "enthalpy_above_the_lowest_of_these_ev": 0.000}

C10H13NO (±0.02 eV)

{"isomer": "CO[C@H]1CC[C@@H]1c1ccncc1", "enthalpy_above_the_lowest_of_these_ev": 0.966}
{"isomer": "Cc1occ(C(C)(C)C)c1C#N", "enthalpy_above_the_lowest_of_these_ev": 0.000}

C6H7NO2 (±0.008 eV)

{"isomer": "C[C@H]1COC(=O)[C@H]1C#N", "enthalpy_above_the_lowest_of_these_ev": 0.016}
{"isomer": "C[C@H]1COC(=O)[C@@H]1C#N", "enthalpy_above_the_lowest_of_these_ev": 0.000}

C8H10O (±0.008 eV)

{"isomer": "C=CC/C=C\\C=C/C=O", "enthalpy_above_the_lowest_of_these_ev": 0.189}
{"isomer": "C=CC/C=C/C=C\\C=O", "enthalpy_above_the_lowest_of_these_ev": 0.113}
{"isomer": "C=CC/C=C\\C=C\\C=O", "enthalpy_above_the_lowest_of_these_ev": 0.064}
{"isomer": "C=CC/C=C/C=C/C=O", "enthalpy_above_the_lowest_of_these_ev": 0.000}